**Bonds broken and formed (computed, gas phase, 298.15 K, bond dissociation enthalpies in kJ/mol, from a machine-learned potential, ±2 kJ/mol)**

CSCC=NCBr + chloromethane (CCl) → dimethyl sulfide (CSC) + ClCC=NCBr; broken S-C in CSCC=NCBr 263.1, C-Cl in chloromethane (CCl) 349.7; formed S-C in dimethyl sulfide (CSC) 304.5, C-Cl in ClCC=NCBr 296.8; ΔH 612.8 - 601.3 = 11.5 kJ/mol

NCc1ccns1 + chloromethane (CCl) → Cc1ccns1 + NCCl; broken C-C in NCc1ccns1 419.3, C-Cl in chloromethane (CCl) 349.7; formed C-C in Cc1ccns1 452.1, C-Cl in NCCl 342.8; ΔH 769.0 - 794.9 = -25.9 kJ/mol

CCC(N)CSC + chlorine (ClCl) → CSCC(N)Cl + chloroethane (CCCl); broken C-C in CCC(N)CSC 337.0, Cl-Cl in chlorine (ClCl) 242.0; formed C-Cl in CSCC(N)Cl 336.9, C-Cl in chloroethane (CCCl) 354.2; ΔH 579.0 - 691.1 = -112.1 kJ/mol

CCCc1nnns1 + chlorine (ClCl) → CCC(Cl)c1nnns1 + hydrogen chloride (Cl); broken C-H in CCCc1nnns1 372.0, Cl-Cl in chlorine (ClCl) 242.0; formed C-Cl in CCC(Cl)c1nnns1 299.3, H-Cl in hydrogen chloride (Cl) 431.1; ΔH 614.0 - 730.4 = -116.4 kJ/mol

COC(=O)CNC1CS1 + ammonia (N) → COC(=O)CNN + C1CS1; broken N-C in COC(=O)CNC1CS1 371.1, N-H in ammonia (N) 448.6; formed N-N in COC(=O)CNN 276.1, C-H in C1CS1 424.6; ΔH 819.7 - 700.7 = 119.0 kJ/mol

O=C(CO)NCCO + ammonia (N) → ethanolamine (NCCO) + NC(=O)CO; broken C-N in O=C(CO)NCCO 413.3, N-H in ammonia (N) 448.6; formed C-N in ethanolamine (NCCO) 368.7, N-H in NC(=O)CO 473.4; ΔH 861.9 - 842.1 = 19.8 kJ/mol